## Enthalpies of isomers, calculated (gas phase, 298.15 K, ±0.013 eV)

### C6H15OP

| isomer | ΔH relative to the lowest isomer listed (eV) |
| --- | --- |
| CC[C@@H](CO)P(C)C | 1.763 |
| CCCCP(C)(C)=O | 0.052 |
| CO[P@@H]CC(C)(C)C | 1.693 |
| CC(C)CP(C)(C)=O | 0.000 |
| CP(C)CCCCO | 1.795 |
| CCCOCP(C)C | 2.117 |
| COCCCP(C)C | 2.170 |
| COC[P@@H]CC(C)C | 2.493 |

### C9H16O2S

| isomer | ΔH relative to the lowest isomer listed (eV) |
| --- | --- |
| CS(=O)(=O)[C@@H]1C[C@H]2CCC[C@H]2C1 | 0.007 |
| CS(=O)(=O)[C@H]1C[C@H]2CCC[C@H]2C1 | 0.000 |
| CS(=O)(=O)C1C[C@@H]2CCC[C@H]2C1 | 0.333 |